## Conformers of Fc1ccc(/C=C(\c2cccs2)C2CC2)cc1, computed (isolated molecules, atoms numbered as in the SMILES, hydrogens last, ±0.4 kJ/mol)

conformer: shape, energy above the lowest (kJ/mol)
- 1: C4-C5-C6-C7 -142°; C6-C7-C8-C9 42°; C6-C7-C13-C14 95°, 0.0
- 2: C4-C5-C6-C7 -142°; C6-C7-C8-C9 45°; C6-C7-C13-C14 -34°, 5.1
- 3: C4-C5-C6-C7 -151°; C6-C7-C8-C9 -120°; C6-C7-C13-C14 -28°, 5.9